## Computed electron affinities of radicals (isolated molecules, 298.15 K, ±0.5 kcal/mol)

{"radical": "[CH2]C(=O)Nc1cc(OC(F)(F)F)[nH]n1", "anion": "[CH2-]C(=O)Nc1cc(OC(F)(F)F)[nH]n1", "electron_affinity_kcal_per_mol": 45.4}
{"radical": "CC(=O)[N]c1cc(OC(F)(F)F)[nH]n1", "anion": "CC(=O)[N-]c1cc(OC(F)(F)F)[nH]n1", "electron_affinity_kcal_per_mol": 66.6}
{"radical": "[CH2]C(=O)Nc1cc(S)[nH]n1", "anion": "[CH2-]C(=O)Nc1cc(S)[nH]n1", "electron_affinity_kcal_per_mol": 43.4}
{"radical": "CC(=O)[N]c1cc(S)[nH]n1", "anion": "CC(=O)[N-]c1cc(S)[nH]n1", "electron_affinity_kcal_per_mol": 63.4}
{"radical": "CC(=O)Nc1cc([S])[nH]n1", "anion": "CC(=O)Nc1cc([S-])[nH]n1", "electron_affinity_kcal_per_mol": 62.3}
{"radical": "CC(=O)NC1=N[N]C(S)=C1", "anion": "CC(=O)Nc1cc(S)[n-]n1", "electron_affinity_kcal_per_mol": 65.8}
{"radical": "[CH2]C(=O)Nc1cc[nH]n1", "anion": "[CH2-]C(=O)Nc1cc[nH]n1", "electron_affinity_kcal_per_mol": 40.0}
{"radical": "CC(=O)[N]c1cc[nH]n1", "anion": "CC(=O)[N-]c1cc[nH]n1", "electron_affinity_kcal_per_mol": 58.9}
{"radical": "CC(=O)NC1=N[N]C=C1", "anion": "CC(=O)Nc1cc[n-]n1", "electron_affinity_kcal_per_mol": 65.8}
{"radical": "[CH2]C(=O)Nc1ccn[nH]1", "anion": "[CH2-]C(=O)Nc1ccn[nH]1", "electron_affinity_kcal_per_mol": 51.9}
{"radical": "CC(=O)[N]c1ccn[nH]1", "anion": "CC(=O)[N-]c1ccn[nH]1", "electron_affinity_kcal_per_mol": 65.8}
{"radical": "CC(=O)NC1=CC=N[N]1", "anion": "CC(=O)Nc1ccn[n-]1", "electron_affinity_kcal_per_mol": 65.8}
{"radical": "[CH2]C(=O)Oc1cc(C(C)(C)C)n[nH]1", "anion": "[CH2-]C(=O)Oc1cc(C(C)(C)C)n[nH]1", "electron_affinity_kcal_per_mol": 59.4}
{"radical": "CC(=O)OC1=CC(C(C)(C)C)=N[N]1", "anion": "CC(=O)Oc1cc(C(C)(C)C)n[n-]1", "electron_affinity_kcal_per_mol": 70.8}
{"radical": "[CH2]C(=O)Oc1cc(C(N)=O)[nH]n1", "anion": "[CH2-]C(=O)Oc1cc(C(N)=O)[nH]n1", "electron_affinity_kcal_per_mol": 53.4}
{"radical": "CC(=O)Oc1cc(C([NH])=O)[nH]n1", "anion": "CC(=O)Oc1cc(C([NH-])=O)[nH]n1", "electron_affinity_kcal_per_mol": 83.0}
{"radical": "CC(=O)OC1=N[N]C(C(N)=O)=C1", "anion": "CC(=O)Oc1cc(C(N)=O)[n-]n1", "electron_affinity_kcal_per_mol": 80.2}
{"radical": "[CH2]C(=O)Oc1cc(Cc2ccccc2)n[nH]1", "anion": "[CH2-]C(=O)Oc1cc(Cc2ccccc2)n[nH]1", "electron_affinity_kcal_per_mol": 60.6}
{"radical": "CC(=O)OC1=CC(Cc2ccccc2)=N[N]1", "anion": "CC(=O)Oc1cc(Cc2ccccc2)n[n-]1", "electron_affinity_kcal_per_mol": 74.0}
{"radical": "[CH2]C(=O)Oc1cc(F)n[nH]1", "anion": "[CH2-]C(=O)Oc1cc(F)n[nH]1", "electron_affinity_kcal_per_mol": 63.6}
{"radical": "CC(=O)OC1=CC(F)=N[N]1", "anion": "CC(=O)Oc1cc(F)n[n-]1", "electron_affinity_kcal_per_mol": 76.9}
{"radical": "[CH2]C(=O)Oc1cc(OC(F)(F)F)n[nH]1", "anion": "[CH2-]C(=O)Oc1cc(OC(F)(F)F)n[nH]1", "electron_affinity_kcal_per_mol": 66.0}
{"radical": "CC(=O)OC1=CC(OC(F)(F)F)=N[N]1", "anion": "CC(=O)Oc1cc(OC(F)(F)F)n[n-]1", "electron_affinity_kcal_per_mol": 76.4}
{"radical": "[CH2]C(=O)Oc1cc(S(C)(=O)=O)[nH]n1", "anion": "[CH2-]C(=O)Oc1cc(S(C)(=O)=O)[nH]n1", "electron_affinity_kcal_per_mol": 57.3}
{"radical": "[CH2]S(=O)(=O)c1cc(OC(C)=O)n[nH]1", "anion": "[CH2-]S(=O)(=O)c1cc(OC(C)=O)n[nH]1", "electron_affinity_kcal_per_mol": 66.0}
{"radical": "CC(=O)OC1=N[N]C(S(C)(=O)=O)=C1", "anion": "CC(=O)Oc1cc(S(C)(=O)=O)[n-]n1", "electron_affinity_kcal_per_mol": 91.9}
{"radical": "[CH2]C(=O)Oc1cc([N+](=O)[O-])n[nH]1", "anion": "[CH2-]C(=O)Oc1cc([N+](=O)[O-])n[nH]1", "electron_affinity_kcal_per_mol": 71.3}
{"radical": "CC(=O)OC1=CC([N+](=O)[O-])=N[N]1", "anion": "CC(=O)Oc1cc([N+](=O)[O-])n[n-]1", "electron_affinity_kcal_per_mol": 95.0}
{"radical": "[CH2]C(=O)c1cc(-c2ccc(N)cc2)[nH]n1", "anion": "[CH2-]C(=O)c1cc(-c2ccc(N)cc2)[nH]n1", "electron_affinity_kcal_per_mol": 41.3}
{"radical": "CC(=O)c1cc(-c2ccc([NH])cc2)[nH]n1", "anion": "CC(=O)c1cc(-c2ccc([NH-])cc2)[nH]n1", "electron_affinity_kcal_per_mol": 52.0}
{"radical": "CC(=O)C1=N[N]C(c2ccc(N)cc2)=C1", "anion": "CC(=O)c1cc(-c2ccc(N)cc2)[n-]n1", "electron_affinity_kcal_per_mol": 73.1}